Geometry (computed, isolated molecules, Å, at the energy minimum)

CS/C=C/C=C\C=C\c1ccco1, C11H12OS:

25
CS/C=C/C=C\C=C\c1ccco1 C11H12OS
C -1.922 -4.738 1.568
H 1.276 0.712 -0.658
H -0.863 2.970 -0.672
C -1.863 -2.571 1.005
H 5.070 3.981 -1.796
C -2.695 -3.540 1.487
C 1.692 2.673 -1.266
H -0.144 -0.732 0.046
H -2.243 -5.707 1.903
C -2.076 -1.179 0.714
S 3.337 2.381 -1.759
C -1.136 -0.341 0.232
C -1.406 1.049 -0.042
H -2.418 1.385 0.148
H 0.229 -4.967 1.010
H 4.047 4.221 -0.367
C 0.876 1.707 -0.807
H 3.498 4.775 -1.971
H 1.323 3.683 -1.410
C -0.681 -4.410 1.131
H -3.077 -0.813 0.910
O -0.623 -3.097 0.784
H -3.730 -3.405 1.747
C -0.515 1.956 -0.508
C 4.046 4.005 -1.431

Rotational constants (GHz): 1.789, 0.197, 0.179

CS/C=C/C=C/C=C/c1ccncc1, C12H13NS:

27
CS/C=C/C=C/C=C/c1ccncc1 C12H13NS
C 0.543 1.984 -0.507
H 0.750 -7.242 2.659
C -0.145 5.285 -2.132
H 0.442 -6.587 1.040
H 2.036 -2.338 1.635
C -1.531 3.056 -1.465
H -0.789 -1.673 0.517
C 0.450 -3.717 1.716
C 0.345 -6.398 2.106
C 0.995 -2.528 1.399
C 0.528 4.242 -1.509
C 0.021 0.782 -0.192
H 1.809 -0.058 0.696
C 0.250 -1.472 0.760
H -0.702 -6.271 2.373
H -1.015 0.562 -0.426
H 1.585 4.329 -1.300
C 0.772 -0.265 0.451
H 0.389 6.185 -2.410
H -0.588 -3.927 1.479
H -3.166 4.139 -2.324
S 1.302 -4.953 2.596
C -0.166 3.082 -1.159
H 1.585 2.171 -0.270
C -2.110 4.150 -2.086
H -2.144 2.201 -1.221
N -1.446 5.262 -2.426

Rotational constants (GHz): 3.526, 0.128, 0.124

CS/C=C/C=C\C=C\c1ccncc1, C12H13NS:

27
CS/C=C/C=C\C=C\c1ccncc1 C12H13NS
H 1.129 -0.472 3.160
C -3.053 3.588 -2.701
C 1.505 -1.402 1.257
H -1.635 2.430 0.870
C 0.010 0.544 1.717
H 1.293 -1.397 0.195
N -2.845 2.842 -3.788
H -1.965 1.126 -4.498
C -2.569 3.268 -1.439
S 3.241 -3.438 0.741
H -0.384 1.210 2.476
C 0.875 -0.420 2.107
C -1.811 2.110 -1.261
H 2.576 -5.240 2.204
C 3.514 -4.764 1.931
H 4.013 -4.379 2.818
H -0.085 0.134 -0.418
C -2.125 1.728 -3.613
H -2.775 3.920 -0.601
C -1.298 1.784 0.066
H -1.031 0.404 -2.347
H 4.162 -5.491 1.449
C 2.359 -2.322 1.744
H 2.579 -2.358 2.806
C -0.448 0.782 0.369
C -1.596 1.324 -2.398
H -3.637 4.488 -2.846

Rotational constants (GHz): 1.628, 0.165, 0.150

C[Si](C)(C)/C=C/C=C/C=C\Br, C9H15BrSi:

26
C[Si](C)(C)/C=C/C=C/C=C\Br C9H15BrSi
H 0.603 -1.748 1.892
H -1.543 -1.879 -3.112
C 0.358 -0.008 3.054
H 0.872 -1.687 4.322
H 0.339 -1.796 -0.526
H -0.139 0.986 0.632
C -0.642 1.860 -1.968
H 0.127 1.051 3.050
H -1.966 -0.397 -3.966
H -0.867 2.335 -2.924
C 0.100 -0.734 -0.568
C 0.641 -0.628 4.326
C 0.372 -0.688 1.890
Si -0.268 0.049 -2.217
Br 0.279 1.800 5.780
C 0.091 -0.075 0.608
H 1.463 -1.205 -3.473
H 1.019 0.273 -4.322
H 0.869 -0.545 6.442
H 0.206 2.387 -1.529
H -1.504 2.005 -1.316
H 2.091 0.347 -2.922
C 1.214 -0.152 -3.337
H -2.625 -0.709 -2.358
C -1.738 -0.813 -2.984
C 0.649 -0.028 5.523

Rotational constants (GHz): 1.783, 0.157, 0.151